Computed isomers (gas phase, 298.15 K)

C17H26FNOSSi (±0.014 eV)

isomer: ΔH relative to the lowest isomer listed (eV)
- C#C[C@@H]1CCCC[C@H]1Sc1c[nH]c(CCO)c1[Si](C)(C)CF: 0.000
- C#C[C@@H]1CCCC[C@@H]1Sc1c[nH]c(CCO)c1[Si](C)(C)CF: 0.045

C6H10N2O2 (±0.009 eV)

- N#CC/C(CCCO)=N/O: 0.000
- N#CC/C(CCCO)=N\O: 0.011

C11H19N3O (±0.011 eV)

- CN(C)[C@@H]1CCCC[C@H]1Oc1ccn[nH]1: 0.000
- CN(C)[C@@H]1CCCC[C@@H]1Oc1ccn[nH]1: 0.008

C12H20N2O4S2 (±0.013 eV)

- CC(=O)NCC(=O)[C@@H]1N[C@]2(S(C)(=O)=O)CCCC[C@@H]2S1: 0.000
- CC(=O)NCC(=O)[C@@H]1N[C@]2(S(C)(=O)=O)CCCC[C@H]2S1: 0.170
- CC(=O)NCC(=O)[C@@H]1N[C@@]2(S(C)(=O)=O)CCCC[C@@H]2S1: 0.242

C8H21N3OSi (±0.01 eV)

- CN1[C@H](N)NCC[C@@H]1[Si](C)(C)CO: 0.000
- CN1[C@@H](N)NCC[C@@H]1[Si](C)(C)CO: 0.200

C12H9F3O (±0.03 eV)

- CC(=O)C=C=Cc1ccc(C(F)(F)F)cc1: 0.000
- C#CC/C(O)=C/c1ccc(C(F)(F)F)cc1: 0.694
- FC(F)(F)c1ccc(C=C=C[C@@H]2CO2)cc1: 1.356